# Enthalpies of isomers, calculated (isolated molecules, 298.15 K, from a machine-learned potential, ±0.2 kcal/mol)

## C8H11ClFN3O3

isomer                                  relative enthalpy (kcal/mol)
CN[C@@](F)(C(=O)O)[C@](C)(CCl)c1ncon1   0.0
CN[C@@](F)(C(=O)O)[C@@](C)(CCl)c1ncon1  1.9

## C11H18OS

isomer                             relative enthalpy (kcal/mol)
C1CO[C@@]23CCS[C@@H]2CCC[C@H]3C1   0.0
C1CO[C@@]23CCS[C@@H]2CCC[C@@H]3C1  0.7
C1CO[C@@]23CCS[C@H]2CCC[C@H]3C1    1.7
C1CO[C@@]23CCS[C@H]2CCC[C@@H]3C1   19.4

## C4H8FNO

isomer      relative enthalpy (kcal/mol)
COC/N=C/CF  0.0
COC/N=C\CF  2.8

## C8H19NSi

isomer                           relative enthalpy (kcal/mol)
CN(C)[C@@H]1C[C@H]1[Si](C)(C)C   0.0
CN(C)[C@@H]1C[C@@H]1[Si](C)(C)C  0.7

## C10H15N3O4S

isomer                                       relative enthalpy (kcal/mol)
CN(c1nnc(O)cc1S)[C@@H]1CO[C@H](O)C[C@@H]1O   0.0
CN(c1nnc(O)cc1S)[C@@H]1CO[C@@H](O)C[C@H]1O   0.2
CN(c1nnc(O)cc1S)[C@@H]1CO[C@@H](O)C[C@@H]1O  0.4

## C10H9F3N2S

isomer                                  relative enthalpy (kcal/mol)
C=C[C@@]1(F)C[C@@H](F)Sc2c(N)ncc(F)c21  0.0
C=C[C@@]1(F)C[C@H](F)Sc2c(N)ncc(F)c21   0.8

## C10H8F3NO3

isomer                                   relative enthalpy (kcal/mol)
O=[N+]([O-])/C=C(\O)Cc1ccc(C(F)(F)F)cc1  0.0
O=[N+]([O-])/C=C(/O)Cc1ccc(C(F)(F)F)cc1  9.1

## C6H11NO3S

isomer                   relative enthalpy (kcal/mol)
CS(=O)(=O)C/C=C\CC(N)=O  0.0
CS(=O)(=O)C/C=C/CC(N)=O  0.5